**Deprotonation enthalpies of CC(C)(C)c1cccc(NC(=O)CS)c1, calculated (gas phase, 298.15 K, ±0.03 eV)**

| ion formed | atom | deprotonation enthalpy (eV) |
| --- | --- | --- |
| CC(C)(C)c1cccc(NC(=O)C[S-])c1 | S | 14.502 |
| CC(C)(C)c1cccc([N-]C(=O)CS)c1 | N | 14.823 |
| CC(C)(C)c1cccc(NC(=O)[CH-]S)c1 | C | 15.347 |